Bond dissociation enthalpies (computed, isolated molecules, 298.15 K, machine-learned potential, ±2 kJ/mol)

CC(=O)c1cncc(Br)c1

{"bond": "C-H", "radicals_formed": "CC(=O)c1[c]c(Br)cnc1 + [H]", "bond_dissociation_enthalpy_kj_per_mol": 473.4}
{"bond": "C-H", "radicals_formed": "CC(=O)c1cn[c]c(Br)c1 + [H]", "bond_dissociation_enthalpy_kj_per_mol": 455.2}
{"bond": "C-H", "radicals_formed": "CC(=O)c1[c]ncc(Br)c1 + [H]", "bond_dissociation_enthalpy_kj_per_mol": 448.1}
{"bond": "C-C", "radicals_formed": "C[C]=O + Brc1c[c]cnc1", "bond_dissociation_enthalpy_kj_per_mol": 407.4}
{"bond": "C-H", "radicals_formed": "[CH2]C(=O)c1cncc(Br)c1 + [H]", "bond_dissociation_enthalpy_kj_per_mol": 404.2}
{"bond": "C-C", "radicals_formed": "[CH3] + O=[C]c1cncc(Br)c1", "bond_dissociation_enthalpy_kj_per_mol": 360.3}
{"bond": "C-Br", "radicals_formed": "CC(=O)c1c[c]cnc1 + [Br]", "bond_dissociation_enthalpy_kj_per_mol": 340.6}

CC(=O)c1cncc(C#N)c1

{"bond": "C-C", "radicals_formed": "CC(=O)c1c[c]cnc1 + [C]#N", "bond_dissociation_enthalpy_kj_per_mol": 551.4}
{"bond": "C-H", "radicals_formed": "CC(=O)c1[c]c(C#N)cnc1 + [H]", "bond_dissociation_enthalpy_kj_per_mol": 474.5}
{"bond": "C-H", "radicals_formed": "CC(=O)c1cn[c]c(C#N)c1 + [H]", "bond_dissociation_enthalpy_kj_per_mol": 455.9}
{"bond": "C-H", "radicals_formed": "CC(=O)c1[c]ncc(C#N)c1 + [H]", "bond_dissociation_enthalpy_kj_per_mol": 447.8}
{"bond": "C-C", "radicals_formed": "C[C]=O + N#Cc1c[c]cnc1", "bond_dissociation_enthalpy_kj_per_mol": 408.1}
{"bond": "C-H", "radicals_formed": "[CH2]C(=O)c1cncc(C#N)c1 + [H]", "bond_dissociation_enthalpy_kj_per_mol": 404.1}
{"bond": "C-C", "radicals_formed": "[CH3] + N#Cc1cncc([C]=O)c1", "bond_dissociation_enthalpy_kj_per_mol": 362.4}

CC(=O)c1cncc(C(C)(C)C)c1

{"bond": "C-H", "radicals_formed": "CC(=O)c1[c]c(C(C)(C)C)cnc1 + [H]", "bond_dissociation_enthalpy_kj_per_mol": 463.4}
{"bond": "C-H", "radicals_formed": "CC(=O)c1[c]ncc(C(C)(C)C)c1 + [H]", "bond_dissociation_enthalpy_kj_per_mol": 444.4}
{"bond": "C-H", "radicals_formed": "CC(=O)c1cn[c]c(C(C)(C)C)c1 + [H]", "bond_dissociation_enthalpy_kj_per_mol": 442.0}
{"bond": "C-H", "radicals_formed": "[CH2]C(C)(C)c1cncc(C(C)=O)c1 + [H]", "bond_dissociation_enthalpy_kj_per_mol": 427.2}
{"bond": "C-C", "radicals_formed": "CC(=O)c1c[c]cnc1 + C[C](C)C", "bond_dissociation_enthalpy_kj_per_mol": 417.0}
{"bond": "C-C", "radicals_formed": "C[C]=O + CC(C)(C)c1c[c]cnc1", "bond_dissociation_enthalpy_kj_per_mol": 410.2}
{"bond": "C-H", "radicals_formed": "[CH2]C(=O)c1cncc(C(C)(C)C)c1 + [H]", "bond_dissociation_enthalpy_kj_per_mol": 404.2}
{"bond": "C-C", "radicals_formed": "[CH3] + CC(C)(C)c1cncc([C]=O)c1", "bond_dissociation_enthalpy_kj_per_mol": 357.9}
{"bond": "C-C", "radicals_formed": "C[C](C)c1cncc(C(C)=O)c1 + [CH3]", "bond_dissociation_enthalpy_kj_per_mol": 319.2}

CC(=O)c1cncc(C(C)=O)c1

{"bond": "C-H", "radicals_formed": "CC(=O)c1[c]c(C(C)=O)cnc1 + [H]", "bond_dissociation_enthalpy_kj_per_mol": 465.8}
{"bond": "C-H", "radicals_formed": "CC(=O)c1[c]ncc(C(C)=O)c1 + [H]", "bond_dissociation_enthalpy_kj_per_mol": 445.5}
{"bond": "C-C", "radicals_formed": "C[C]=O + CC(=O)c1c[c]cnc1", "bond_dissociation_enthalpy_kj_per_mol": 407.4}
{"bond": "C-H", "radicals_formed": "[CH2]C(=O)c1cncc(C(C)=O)c1 + [H]", "bond_dissociation_enthalpy_kj_per_mol": 403.8}
{"bond": "C-C", "radicals_formed": "[CH3] + CC(=O)c1cncc([C]=O)c1", "bond_dissociation_enthalpy_kj_per_mol": 359.9}

CC(=O)c1cncc(C(C)C)c1

{"bond": "C-H", "radicals_formed": "CC(=O)c1[c]c(C(C)C)cnc1 + [H]", "bond_dissociation_enthalpy_kj_per_mol": 465.5}
{"bond": "C-H", "radicals_formed": "CC(=O)c1cn[c]c(C(C)C)c1 + [H]", "bond_dissociation_enthalpy_kj_per_mol": 446.1}
{"bond": "C-H", "radicals_formed": "CC(=O)c1[c]ncc(C(C)C)c1 + [H]", "bond_dissociation_enthalpy_kj_per_mol": 444.6}
{"bond": "C-C", "radicals_formed": "CC(=O)c1c[c]cnc1 + C[CH]C", "bond_dissociation_enthalpy_kj_per_mol": 426.9}
{"bond": "C-H", "radicals_formed": "[CH2]C(C)c1cncc(C(C)=O)c1 + [H]", "bond_dissociation_enthalpy_kj_per_mol": 426.2}
{"bond": "C-C", "radicals_formed": "C[C]=O + CC(C)c1c[c]cnc1", "bond_dissociation_enthalpy_kj_per_mol": 409.8}
{"bond": "C-H", "radicals_formed": "[CH2]C(=O)c1cncc(C(C)C)c1 + [H]", "bond_dissociation_enthalpy_kj_per_mol": 404.1}
{"bond": "C-H", "radicals_formed": "C[C](C)c1cncc(C(C)=O)c1 + [H]", "bond_dissociation_enthalpy_kj_per_mol": 364.8}
{"bond": "C-C", "radicals_formed": "[CH3] + CC(C)c1cncc([C]=O)c1", "bond_dissociation_enthalpy_kj_per_mol": 358.2}
{"bond": "C-C", "radicals_formed": "C[CH]c1cncc(C(C)=O)c1 + [CH3]", "bond_dissociation_enthalpy_kj_per_mol": 322.1}

CC(=O)c1cncc(C)c1

{"bond": "C-H", "radicals_formed": "CC(=O)c1[c]c(C)cnc1 + [H]", "bond_dissociation_enthalpy_kj_per_mol": 467.2}
{"bond": "C-H", "radicals_formed": "CC(=O)c1cn[c]c(C)c1 + [H]", "bond_dissociation_enthalpy_kj_per_mol": 447.7}
{"bond": "C-H", "radicals_formed": "CC(=O)c1[c]ncc(C)c1 + [H]", "bond_dissociation_enthalpy_kj_per_mol": 444.8}
{"bond": "C-C", "radicals_formed": "CC(=O)c1c[c]cnc1 + [CH3]", "bond_dissociation_enthalpy_kj_per_mol": 436.1}
{"bond": "C-C", "radicals_formed": "C[C]=O + Cc1c[c]cnc1", "bond_dissociation_enthalpy_kj_per_mol": 409.1}
{"bond": "C-H", "radicals_formed": "[CH2]C(=O)c1cncc(C)c1 + [H]", "bond_dissociation_enthalpy_kj_per_mol": 404.1}
{"bond": "C-H", "radicals_formed": "[CH2]c1cncc(C(C)=O)c1 + [H]", "bond_dissociation_enthalpy_kj_per_mol": 378.1}
{"bond": "C-C", "radicals_formed": "[CH3] + Cc1cncc([C]=O)c1", "bond_dissociation_enthalpy_kj_per_mol": 358.1}

CC(=O)c1cncc(C2CC2)c1

{"bond": "C-C", "radicals_formed": "CC(=O)c1c[c]cnc1 + [CH]1CC1", "bond_dissociation_enthalpy_kj_per_mol": 476.5}
{"bond": "C-H", "radicals_formed": "CC(=O)c1[c]c(C2CC2)cnc1 + [H]", "bond_dissociation_enthalpy_kj_per_mol": 471.5}
{"bond": "C-H", "radicals_formed": "CC(=O)c1cncc(C2[CH]C2)c1 + [H]", "bond_dissociation_enthalpy_kj_per_mol": 457.8}
{"bond": "C-H", "radicals_formed": "CC(=O)c1cn[c]c(C2CC2)c1 + [H]", "bond_dissociation_enthalpy_kj_per_mol": 445.7}
{"bond": "C-H", "radicals_formed": "CC(=O)c1[c]ncc(C2CC2)c1 + [H]", "bond_dissociation_enthalpy_kj_per_mol": 445.6}
{"bond": "C-H", "radicals_formed": "CC(=O)c1cncc([C]2CC2)c1 + [H]", "bond_dissociation_enthalpy_kj_per_mol": 412.7}
{"bond": "C-C", "radicals_formed": "C[C]=O + [c]1cncc(C2CC2)c1", "bond_dissociation_enthalpy_kj_per_mol": 410.6}
{"bond": "C-H", "radicals_formed": "[CH2]C(=O)c1cncc(C2CC2)c1 + [H]", "bond_dissociation_enthalpy_kj_per_mol": 406.4}
{"bond": "C-C", "radicals_formed": "[CH3] + O=[C]c1cncc(C2CC2)c1", "bond_dissociation_enthalpy_kj_per_mol": 358.5}

CC(=O)c1cncc(Cc2ccccc2)c1

{"bond": "C-H", "radicals_formed": "CC(=O)c1cncc(Cc2cc[c]cc2)c1 + [H]", "bond_dissociation_enthalpy_kj_per_mol": 472.8}
{"bond": "C-H", "radicals_formed": "CC(=O)c1cncc(Cc2[c]cccc2)c1 + [H]", "bond_dissociation_enthalpy_kj_per_mol": 471.6}
{"bond": "C-H", "radicals_formed": "CC(=O)c1cncc(Cc2c[c]ccc2)c1 + [H]", "bond_dissociation_enthalpy_kj_per_mol": 471.5}
{"bond": "C-H", "radicals_formed": "CC(=O)c1[c]c(Cc2ccccc2)cnc1 + [H]", "bond_dissociation_enthalpy_kj_per_mol": 467.8}
{"bond": "C-H", "radicals_formed": "CC(=O)c1cn[c]c(Cc2ccccc2)c1 + [H]", "bond_dissociation_enthalpy_kj_per_mol": 449.1}
{"bond": "C-H", "radicals_formed": "CC(=O)c1[c]ncc(Cc2ccccc2)c1 + [H]", "bond_dissociation_enthalpy_kj_per_mol": 444.8}
{"bond": "C-C", "radicals_formed": "C[C]=O + [c]1cncc(Cc2ccccc2)c1", "bond_dissociation_enthalpy_kj_per_mol": 408.8}
{"bond": "C-H", "radicals_formed": "[CH2]C(=O)c1cncc(Cc2ccccc2)c1 + [H]", "bond_dissociation_enthalpy_kj_per_mol": 404.0}
{"bond": "C-C", "radicals_formed": "CC(=O)c1c[c]cnc1 + [CH2]c1ccccc1", "bond_dissociation_enthalpy_kj_per_mol": 382.7}
{"bond": "C-C", "radicals_formed": "[CH2]c1cncc(C(C)=O)c1 + [c]1ccccc1", "bond_dissociation_enthalpy_kj_per_mol": 381.2}
{"bond": "C-C", "radicals_formed": "[CH3] + O=[C]c1cncc(Cc2ccccc2)c1", "bond_dissociation_enthalpy_kj_per_mol": 357.9}
{"bond": "C-H", "radicals_formed": "CC(=O)c1cncc([CH]c2ccccc2)c1 + [H]", "bond_dissociation_enthalpy_kj_per_mol": 349.6}